**Calculated bonds broken and formed (gas phase, 298.15 K, bond dissociation enthalpies in kJ/mol, machine-learned potential, ±3 kJ/mol)**

Cc1ccc(C(=C=O)Cc2ccncc2)cc1 + Cl -> O=C=C(Cc1ccncc1)c1ccc(CCl)cc1 + [H][H]
Broken: C-H in Cc1ccc(C(=C=O)Cc2ccncc2)cc1 370.1, Cl-H in Cl 431.1
Formed: C-Cl in O=C=C(Cc1ccncc1)c1ccc(CCl)cc1 295.4, H-H in [H][H] 435.4
ΔH = 801.2 - 730.8 = 70.4 kJ/mol

C=Cc1cccc(C(C)C)n1 + Br -> CBr + C=Cc1cccc(CC)n1
Broken: C-C in C=Cc1cccc(C(C)C)n1 324.2, Br-H in Br 364.7
Formed: C-Br in CBr 293.5, C-H in C=Cc1cccc(CC)n1 367.5
ΔH = 688.9 - 661.0 = 27.9 kJ/mol